Bonds broken and formed (computed, isolated molecules, 298.15 K, bond dissociation enthalpies in kJ/mol, ±2 kJ/mol)

CC1CN(C=O)CCO1 + BrBr (bromine) -> O=CN1CCOC(Br)C1 + CBr (bromomethane); broken C-C in CC1CN(C=O)CCO1 378, Br-Br in BrBr (bromine) 192; formed C-Br in O=CN1CCOC(Br)C1 297, C-Br in CBr (bromomethane) 294; ΔH 570 - 591 = -21 kJ/mol

CCCC(=O)OCOC + C (methane) -> COC (dimethyl ether) + CCCC(=O)OC; broken O-C in CCCC(=O)OCOC 372, C-H in C (methane) 438; formed O-C in COC (dimethyl ether) 349, C-H in CCCC(=O)OC 415; ΔH 810 - 764 = 46 kJ/mol

CC1COC(Br)C1 + CCl (chloromethane) -> CCC1COC(Br)C1 + Cl (hydrogen chloride); broken C-H in CC1COC(Br)C1 425, C-Cl in CCl (chloromethane) 350; formed C-C in CCC1COC(Br)C1 375, H-Cl in Cl (hydrogen chloride) 431; ΔH 775 - 806 = -31 kJ/mol

CN(C)CPC(F)(F)F + OO (hydrogen peroxide) -> OC(F)(F)F + CN(C)CPO; broken C-P in CN(C)CPC(F)(F)F 310, O-O in OO (hydrogen peroxide) 210; formed C-O in OC(F)(F)F 480, P-O in CN(C)CPO 405; ΔH 520 - 885 = -365 kJ/mol